**Conformers (computed, gas phase, atoms numbered as in the SMILES, hydrogens last, from a machine-learned potential, ±0.1 kcal/mol)**

CC#CC1=CCC[C@H]1C1CCC1:

| conformer | shape | energy above the lowest (kcal/mol) |
| --- | --- | --- |
| 1 | C7-C8-C9-C10 -63° | 0.00 |
| 2 | C7-C8-C9-C10 -70° | 0.04 |
| 3 | C7-C8-C9-C10 47° | 0.43 |
| 4 | C7-C8-C9-C10 170° | 0.71 |
| 5 | C7-C8-C9-C10 47° | 1.68 |

FC(F)(F)OCOC(=S)CBr:

| conformer | shape | energy above the lowest (kcal/mol) |
| --- | --- | --- |
| 1 | F1-C2-O5-C6 171°; C2-O5-C6-O7 74°; O5-C6-O7-C8 78°; C6-O7-C8-S9 -1°; O7-C8-C10-Br11 -72° | 0.00 |
| 2 | F1-C2-O5-C6 58°; C2-O5-C6-O7 -86°; O5-C6-O7-C8 -78°; C6-O7-C8-S9 -4°; O7-C8-C10-Br11 -74° | 0.11 |
| 3 | F1-C2-O5-C6 -65°; C2-O5-C6-O7 -92°; O5-C6-O7-C8 -178°; C6-O7-C8-S9 -3°; O7-C8-C10-Br11 -75° | 0.20 |
| 4 | F1-C2-O5-C6 63°; C2-O5-C6-O7 -170°; O5-C6-O7-C8 83°; C6-O7-C8-S9 1°; O7-C8-C10-Br11 -70° | 1.49 |
| 5 | F1-C2-O5-C6 58°; C2-O5-C6-O7 167°; O5-C6-O7-C8 -80°; C6-O7-C8-S9 -6°; O7-C8-C10-Br11 -72° | 1.81 |

CN(C[Si](C)(C)c1c(S)cnnc1NOC=O)[Si](C)(C)C:

| conformer | shape | energy above the lowest (kcal/mol) |
| --- | --- | --- |
| 1 | C1-N2-C3-Si4 86°; N2-C3-Si4-C5 -171°; C3-Si4-C7-C8 -76°; C7-C8-S9-H33 33°; N12-C13-N14-O15 -11° | 0.00 |
| 2 | C1-N2-C3-Si4 48°; N2-C3-Si4-C5 154°; C3-Si4-C7-C8 32°; C7-C8-S9-H33 -49°; N12-C13-N14-O15 114°; hydrogen bond N14-H···O17 2.07 Å | 0.58 |
| 3 | C1-N2-C3-Si4 -81°; N2-C3-Si4-C5 61°; C3-Si4-C7-C8 -75°; C7-C8-S9-H33 169°; N12-C13-N14-O15 121°; hydrogen bond N14-H···O17 2.06 Å | 1.41 |
| 4 | C1-N2-C3-Si4 61°; N2-C3-Si4-C5 136°; C3-Si4-C7-C8 60°; C7-C8-S9-H33 -46°; N12-C13-N14-O15 17° | 1.58 |
| 5 | C1-N2-C3-Si4 86°; N2-C3-Si4-C5 -57°; C3-Si4-C7-C8 -75°; C7-C8-S9-H33 33°; N12-C13-N14-O15 -41° | 2.11 |

CC(C)(C)[C@H](c1ccccc1)[C@H]1CO1:

| conformer | shape | energy above the lowest (kcal/mol) |
| --- | --- | --- |
| 1 | C1-C2-C5-C6 180°; C2-C5-C6-C7 -85°; C2-C5-C12-C13 -155° | 0.00 |
| 2 | C1-C2-C5-C6 -164°; C2-C5-C6-C7 -70°; C2-C5-C12-C13 131° | 3.25 |

CC(C)(C)[C@H](c1ccccc1)[C@@H]1CO1:

| conformer | shape | energy above the lowest (kcal/mol) |
| --- | --- | --- |
| 1 | C1-C2-C5-C6 66°; C2-C5-C6-C7 106°; C2-C5-C12-C13 151° | 0.00 |
| 2 | C1-C2-C5-C6 -176°; C2-C5-C6-C7 -82°; C2-C5-C12-C13 -96° | 0.29 |
| 3 | C1-C2-C5-C6 -61°; C2-C5-C6-C7 -82°; C2-C5-C12-C13 15° | 3.88 |

CC(C)[C@H]1CC[C@@H]2C[C@H](S)C[C@](O)(C#N)[C@H]2S1:

| conformer | shape | energy above the lowest (kcal/mol) |
| --- | --- | --- |
| 1 | C1-C2-C4-C5 177°; C8-C9-S10-H34 -61°; C11-C12-O13-H37 165° | 0.00 |
| 2 | C1-C2-C4-C5 74°; C8-C9-S10-H34 -170°; C11-C12-O13-H37 163° | 0.04 |
| 3 | C1-C2-C4-C5 -64°; C8-C9-S10-H34 177°; C11-C12-O13-H37 170° | 0.16 |
| 4 | C1-C2-C4-C5 69°; C8-C9-S10-H34 177°; C11-C12-O13-H37 170° | 0.34 |
| 5 | C1-C2-C4-C5 -62°; C8-C9-S10-H34 59°; C11-C12-O13-H37 164° | 0.78 |